Computed conformers (gas phase, atoms numbered as in the SMILES, hydrogens last, from a machine-learned potential, ±0.4 kJ/mol)

**CC(=O)OC1CCN(C(C)C)CC1**

conformer: shape | ΔE (kJ/mol)
1: C1-C2-O4-C5 -179°; C2-O4-C5-C6 -158°; C7-N8-C9-C10 72°; O4 on C5 equatorial; C9 on N8 equatorial | 0.0
2: C1-C2-O4-C5 -179°; C2-O4-C5-C6 82°; C7-N8-C9-C10 -162°; O4 on C5 axial; C9 on N8 equatorial | 1.1
3: C1-C2-O4-C5 -179°; C2-O4-C5-C6 -159°; C7-N8-C9-C10 -180°; O4 on C5 equatorial; C9 on N8 equatorial | 2.3
4: C1-C2-O4-C5 -180°; C2-O4-C5-C6 81°; C7-N8-C9-C10 -59°; O4 on C5 axial; C9 on N8 equatorial | 3.6
5: C1-C2-O4-C5 180°; C2-O4-C5-C6 64°; C7-N8-C9-C10 -71°; O4 on C5 equatorial; C9 on N8 equatorial | 13.1

**CC(=O)OC1CCN(C(N)=O)CC1**

1: C1-C2-O4-C5 180°; C2-O4-C5-C6 80°; C7-N8-C9-N10 -27°; N8-C9-N10-H22 -167° | 0.0
2: C1-C2-O4-C5 180°; C2-O4-C5-C6 81°; C7-N8-C9-N10 24°; N8-C9-N10-H22 167° | 2.5
3: C1-C2-O4-C5 178°; C2-O4-C5-C6 -80°; C7-N8-C9-N10 -172°; N8-C9-N10-H22 -34° | 3.5
4: C1-C2-O4-C5 179°; C2-O4-C5-C6 158°; C7-N8-C9-N10 2°; N8-C9-N10-H22 -171° | 3.8
5: C1-C2-O4-C5 179°; C2-O4-C5-C6 -64°; C7-N8-C9-N10 -168°; N8-C9-N10-H22 38° | 16.5

**CC(=O)OC1CCN(C)CC1**

1: C1-C2-O4-C5 -179°; C2-O4-C5-C6 -159°; O4 on C5 equatorial; C9 on N8 equatorial | 0.0
2: C1-C2-O4-C5 -180°; C2-O4-C5-C6 -82°; O4 on C5 axial; C9 on N8 equatorial | 1.1
3: C1-C2-O4-C5 180°; C2-O4-C5-C6 64°; O4 on C5 equatorial; C9 on N8 equatorial | 13.1
4: C1-C2-O4-C5 179°; C2-O4-C5-C6 160° | 27.0
5: C1-C2-O4-C5 9°; C2-O4-C5-C6 -153°; O4 on C5 axial; C9 on N8 equatorial | 31.3

**CC(=O)OC1CCN(C2CC2)CC1**

1: C1-C2-O4-C5 -180°; C2-O4-C5-C6 -159°; C7-N8-C9-C10 84°; O4 on C5 axial; C9 on N8 equatorial | 0.0
2: C1-C2-O4-C5 -180°; C2-O4-C5-C6 -64°; C7-N8-C9-C10 84°; O4 on C5 equatorial; C9 on N8 equatorial | 11.8
3: C1-C2-O4-C5 179°; C2-O4-C5-C6 158°; C7-N8-C9-C10 -51°; O4 on C5 equatorial; C9 on N8 equatorial | 17.5
4: C1-C2-O4-C5 -179°; C2-O4-C5-C6 -160°; C7-N8-C9-C10 -52°; O4 on C5 axial; C9 on N8 equatorial | 18.5
5: C1-C2-O4-C5 -179°; C2-O4-C5-C6 -80°; C7-N8-C9-C10 -50°; O4 on C5 axial; C9 on N8 equatorial | 18.7